Computed reaction thermochemistry (gas phase, 298.15 K, ±0.6 kcal/mol):

reaction	type	reaction enthalpy (kcal/mol)	ΔG (kcal/mol)	log10 K
C=CC(N=C=O)C(=O)O + hydrogen chloride, Cl → O=C=NC(CCCl)C(=O)O	addition of hydrogen chloride to the C=C bond	-16.2	-5.6	4.1